Conformers (calculated, gas phase, atoms numbered as in the SMILES, hydrogens last, ±0.4 kJ/mol)

**C#C[C@@H]1CC[C@H](C(C)=O)[C@H]1OC**

conformer  shape                                   energy above the lowest (kJ/mol)
1          C5-C6-C7-C8 171°; C6-C10-O11-C12 -173°  0.00
2          C5-C6-C7-C8 154°; C6-C10-O11-C12 -169°  3.05
3          C5-C6-C7-C8 74°; C6-C10-O11-C12 -163°   4.25
4          C5-C6-C7-C8 87°; C6-C10-O11-C12 -164°   4.50
5          C5-C6-C7-C8 88°; C6-C10-O11-C12 -76°    4.63

**CS(=O)(=O)[C@@H](CF)CCC(F)(F)F**

conformer  shape                                                                                       energy above the lowest (kJ/mol)
1          C1-S2-C5-C6 -68°; S2-C5-C6-F7 77°; S2-C5-C8-C9 75°; C5-C8-C9-C10 180°; C8-C9-C10-F11 62°    0.00
2          C1-S2-C5-C6 -69°; S2-C5-C6-F7 79°; S2-C5-C8-C9 171°; C5-C8-C9-C10 -173°; C8-C9-C10-F11 62°  0.18
3          C1-S2-C5-C6 74°; S2-C5-C6-F7 -72°; S2-C5-C8-C9 -65°; C5-C8-C9-C10 -175°; C8-C9-C10-F11 60°  0.22
4          C1-S2-C5-C6 -66°; S2-C5-C6-F7 80°; S2-C5-C8-C9 177°; C5-C8-C9-C10 -64°; C8-C9-C10-F11 69°   0.48
5          C1-S2-C5-C6 -65°; S2-C5-C6-F7 77°; S2-C5-C8-C9 77°; C5-C8-C9-C10 80°; C8-C9-C10-F11 59°     1.63

**CC(=O)Nc1noc(C#N)c1Cl**

conformer  shape                              energy above the lowest (kJ/mol)
1          C1-C2-N4-C5 -1°; C2-N4-C5-N6 0°    0.00
2          C1-C2-N4-C5 177°; C2-N4-C5-N6 -4°  11.26

**C=C[C@@H]([SiH3])OC(=O)COc1ccccc1**

conformer  shape                                                                                       energy above the lowest (kJ/mol)
1          C1-C2-C3-Si4 -114°; C2-C3-O5-C6 129°; C3-O5-C6-O7 2°; O5-C6-C8-O9 19°; C6-C8-O9-C10 67°     0.00
2          C1-C2-C3-Si4 106°; C2-C3-O5-C6 149°; C3-O5-C6-O7 3°; O5-C6-C8-O9 19°; C6-C8-O9-C10 69°      5.59
3          C1-C2-C3-Si4 -112°; C2-C3-O5-C6 144°; C3-O5-C6-O7 1°; O5-C6-C8-O9 -168°; C6-C8-O9-C10 73°   6.00
4          C1-C2-C3-Si4 106°; C2-C3-O5-C6 152°; C3-O5-C6-O7 0°; O5-C6-C8-O9 -170°; C6-C8-O9-C10 73°    6.77
5          C1-C2-C3-Si4 -113°; C2-C3-O5-C6 149°; C3-O5-C6-O7 -1°; O5-C6-C8-O9 172°; C6-C8-O9-C10 -73°  6.83